Computed bond strengths (gas phase, 298.15 K, from a machine-learned potential, ±0.5 kcal/mol)

COCCCCC=O

bond: radicals formed; bond dissociation enthalpy (kcal/mol)
- C-C: [CH2]CCOC + [CH2]C=O; 83.9
- C-O: [CH3] + [O]CCCCC=O; 84.4
- C-C: [CH2]CCCOC + [CH]=O; 84.8
- C-O: C[O] + [CH2]CCCC=O; 87.2
- C-C: [CH2]OC + [CH2]CCC=O; 87.6
- C-H: COCCCC[C]=O + [H]; 89.7
- C-H: COCCC[CH]C=O + [H]; 90.7
- C-C: [CH2]COC + [CH2]CC=O; 90.9
- C-H: CO[CH]CCCC=O + [H]; 95.3
- C-H: [CH2]OCCCCC=O + [H]; 97.1
- C-H: COCC[CH]CC=O + [H]; 99.2
- C-H: COC[CH]CCC=O + [H]; 100.1

COCCCCCCO

- C-O: [CH3] + [O]CCCCCCO; 84.2
- C-O: C[O] + [CH2]CCCCCO; 86.1
- C-C: [CH2]CCCCOC + [CH2]O; 86.4
- C-C: [CH2]OC + [CH2]CCCCO; 86.7
- C-C: [CH2]CCCOC + [CH2]CO; 89.3
- C-C: [CH2]CCOC + [CH2]CCO; 89.3
- C-C: [CH2]COC + [CH2]CCCO; 90.1
- C-H: COCCCCC[CH]O + [H]; 93.5
- C-O: [CH2]CCCCCOC + [OH]; 94.2
- C-H: CO[CH]CCCCCO + [H]; 95.0
- C-H: COCC[CH]CCCO + [H]; 96.4
- C-H: [CH2]OCCCCCCO + [H]; 96.5
- C-H: COCCC[CH]CCO + [H]; 96.6
- C-H: COC[CH]CCCCO + [H]; 97.5
- C-H: COCCCC[CH]CO + [H]; 97.9
- O-H: COCCCCCC[O] + [H]; 104.8

COCCCCCF

- C-O: [CH3] + [O]CCCCCF; 83.2
- C-O: C[O] + [CH2]CCCCF; 85.8
- C-C: [CH2]OC + [CH2]CCCF; 86.3
- C-C: [CH2]COC + [CH2]CCF; 89.8
- C-C: [CH2]CCOC + [CH2]CF; 90.1
- C-C: [CH2]CCCOC + [CH2]F; 91.7
- C-H: CO[CH]CCCCF + [H]; 94.7
- C-H: [CH2]OCCCCCF + [H]; 96.2
- C-H: COCC[CH]CCF + [H]; 99.2
- C-H: COCCCC[CH]F + [H]; 99.5
- C-H: COCCC[CH]CF + [H]; 99.7
- C-H: COC[CH]CCCF + [H]; 99.9
- C-F: [CH2]CCCCOC + [F]; 113.0

COCCCCF

- C-O: [CH3] + [O]CCCCF; 83.9
- C-O: C[O] + [CH2]CCCF; 86.4
- C-C: [CH2]OC + [CH2]CCF; 87.2
- C-C: [CH2]COC + [CH2]CF; 91.5
- C-C: [CH2]CCOC + [CH2]F; 92.6
- C-H: CO[CH]CCCF + [H]; 95.1
- C-H: [CH2]OCCCCF + [H]; 96.2
- C-H: COCCC[CH]F + [H]; 99.6
- C-H: COCC[CH]CF + [H]; 100.3
- C-H: COC[CH]CCF + [H]; 100.5
- C-F: [CH2]CCCOC + [F]; 113.6